Calculated electron affinities of radicals (isolated molecules, 298.15 K, ±0.5 kcal/mol)

{"radical": "COC(=O)CC(=O)OC(=O)C[NH]", "anion": "COC(=O)CC(=O)OC(=O)C[NH-]", "electron_affinity_kcal_per_mol": 35.3}
{"radical": "COC(=O)CC(=O)OC(=O)[CH]N", "anion": "COC(=O)CC(=O)OC(=O)[CH-]N", "electron_affinity_kcal_per_mol": 44.2}
{"radical": "CC(=O)C1CCC[C]1C(=O)O", "anion": "CC(=O)C1CCC[C-]1C(=O)O", "electron_affinity_kcal_per_mol": 45.1}
{"radical": "CC(CCc1ccccc1)OC(=O)[CH]P(C)C", "anion": "CC(CCc1ccccc1)OC(=O)[CH-]P(C)C", "electron_affinity_kcal_per_mol": 49.5}
{"radical": "C=Cc1ccc2c(c1)[N]C=C2Cc1ccccc1", "anion": "C=Cc1ccc2c(Cc3ccccc3)c[n-]c2c1", "electron_affinity_kcal_per_mol": 59.5}
{"radical": "[O]Cn1cncn1", "anion": "[O-]Cn1cncn1", "electron_affinity_kcal_per_mol": 70.3}
{"radical": "COC(=O)[CH]C(=O)OC(=O)CN", "anion": "COC(=O)[CH-]C(=O)OC(=O)CN", "electron_affinity_kcal_per_mol": 77.3}
{"radical": "CC(=O)C1CCCC1C([O])=O", "anion": "CC(=O)C1CCCC1C(=O)[O-]", "electron_affinity_kcal_per_mol": 86.5}